Calculated acidities of O=CC1(CO)CCCC(NCc2ccnnc2S)SC1 (isolated molecules, 298.15 K, from a machine-learned potential, ±0.03 eV)

ion formed: atom | deprotonation enthalpy (eV)
O=CC1(CO)CCCC(NCc2ccnnc2[S-])SC1: S | 14.132
O=CC1(C[O-])CCCC(NCc2ccnnc2S)SC1: O | 15.483